Tautomers (calculated, gas phase, 298.15 K, ±2 kJ/mol)

tautomer A: tautomer B, ΔH (A to B) (kJ/mol), ΔG (A to B) (kJ/mol), B at equilibrium (%)
N#CCC(=O)SCc1ccncc1: N#CC=C(O)SCc1ccncc1, 46, 47, <1